**Enthalpies of homolysis of CC(=O)OC1CCN(N(C)C)C1, computed (gas phase, 298.15 K, machine-learned potential, ±0.5 kcal/mol)**

bond	radicals formed	enthalpy of homolysis (kcal/mol)
C-C	methyl radical ([CH3]) + CN(C)N1CCC(O[C]=O)C1	93.7
C-O	acetyl radical (C[C]=O) + CN(C)N1CCC([O])C1	99.4
C-O	CC([O])=O + CN(C)N1C[CH]CC1	88.4
N-N	CC(=O)OC1CC[N]C1 + C[N]C	53.9
C-N	C[N]N1CCC(OC(C)=O)C1 + methyl radical ([CH3])	62.3
C-H	[CH2]C(=O)OC1CCN(N(C)C)C1 + hydrogen atom ([H])	98.4
C-H	CC(=O)O[C]1CCN(N(C)C)C1 + hydrogen atom ([H])	98.3
C-H	CC(=O)OC1[CH]CN(N(C)C)C1 + hydrogen atom ([H])	99.2
C-H	CC(=O)OC1C[CH]N(N(C)C)C1 + hydrogen atom ([H])	92.0
C-H	[CH2]N(C)N1CCC(OC(C)=O)C1 + hydrogen atom ([H])	92.9
C-H	CC(=O)OC1[CH]N(N(C)C)CC1 + hydrogen atom ([H])	88.2